Isomers of C9H7N3O2 (calculated, gas phase, 298.15 K, from a machine-learned potential, ±0.6 kcal/mol)

{"isomer": "C=Cc1ccc2nc([N+](=O)[O-])[nH]c2c1", "relative_enthalpy_kcal_per_mol": 94.3}
{"isomer": "NC(=O)c1nc2ccc(C=O)cc2[nH]1", "relative_enthalpy_kcal_per_mol": 0.0}